# Bonds broken and formed (computed, gas phase, 298.15 K, bond dissociation enthalpies in kcal/mol, ±0.5 kcal/mol)

CCCOC(=O)C(O)S(C)(=O)=O + ammonia, N -> CCCOC(=O)C(N)S(C)(=O)=O + water, O; broken C-O in CCCOC(=O)C(O)S(C)(=O)=O 94.8, N-H in ammonia, N 107.2; formed C-N in CCCOC(=O)C(N)S(C)(=O)=O 88.0, O-H in water, O 118.6; ΔH 202.0 - 206.6 = -4.6 kcal/mol

CCOC(=O)C(O)C1CC1 + chlorine, ClCl -> hydrogen chloride, Cl + CCOC(=O)C(O)(Cl)C1CC1; broken H-C in CCOC(=O)C(O)C1CC1 80.8, Cl-Cl in chlorine, ClCl 57.8; formed H-Cl in hydrogen chloride, Cl 103.0, C-Cl in CCOC(=O)C(O)(Cl)C1CC1 67.7; ΔH 138.6 - 170.7 = -32.1 kcal/mol

CCOC(=O)C(O)C=O + chlorine, ClCl -> hydrogen chloride, Cl + O=CC(O)C(=O)OCCCl; broken H-C in CCOC(=O)C(O)C=O 103.1, Cl-Cl in chlorine, ClCl 57.8; formed H-Cl in hydrogen chloride, Cl 103.0, C-Cl in O=CC(O)C(=O)OCCCl 84.0; ΔH 160.9 - 187.0 = -26.1 kcal/mol

CCOC(=O)C(O)Cl + hydrogen bromide, Br -> CCOC(=O)C(O)(Cl)Br + hydrogen, [H][H]; broken C-H in CCOC(=O)C(O)Cl 89.6, Br-H in hydrogen bromide, Br 87.2; formed C-Br in CCOC(=O)C(O)(Cl)Br 54.7, H-H in hydrogen, [H][H] 104.1; ΔH 176.8 - 158.8 = 18.0 kcal/mol